Conformers, computed (isolated molecules, atoms numbered as in the SMILES, hydrogens last, ±0.4 kJ/mol)

CO[C@@H]1CC[C@H]2C[C@]2([N+](=O)[O-])CC1

conformer: shape, ΔE (kJ/mol)
1: C1-O2-C3-C4 -66°; C7-C8-N9-O10 -149°, 0.0
2: C1-O2-C3-C4 -151°; C7-C8-N9-O10 -157°, 9.8
3: C1-O2-C3-C4 63°; C7-C8-N9-O10 23°, 20.4
4: C1-O2-C3-C4 -160°; C7-C8-N9-O10 -155°, 39.9

CO[C@@H]1CC[C@@H]2CC[C@@H](NC(=O)c3nccnc3SC)[C@@H]21

1: C1-O2-C3-C4 -82°; C8-C9-N10-C11 -173°; C9-N10-C11-O12 -2°; N10-C11-C13-N14 1°; N17-C18-S19-C20 -1°, 0.0
2: C1-O2-C3-C4 -95°; C8-C9-N10-C11 -168°; C9-N10-C11-O12 1°; N10-C11-C13-N14 1°; N17-C18-S19-C20 0°, 1.6
3: C1-O2-C3-C4 -67°; C8-C9-N10-C11 -80°; C9-N10-C11-O12 9°; N10-C11-C13-N14 2°; N17-C18-S19-C20 -1°, 3.7
4: C1-O2-C3-C4 -147°; C8-C9-N10-C11 -105°; C9-N10-C11-O12 -4°; N10-C11-C13-N14 -2°; N17-C18-S19-C20 0°, 5.4
5: C1-O2-C3-C4 -78°; C8-C9-N10-C11 63°; C9-N10-C11-O12 2°; N10-C11-C13-N14 0°; N17-C18-S19-C20 0°, 5.7

CO[C@@H]1CC[C@H]2CC[C@@]2([C@@H](O)[C@H]2c3ccncc3CC[C@H]2C=O)C1

1: C1-O2-C3-C4 -66°; C8-C9-C10-O11 -59°; C9-C10-O11-H39 -168°; C9-C10-C12-C13 97°; C20-C21-C22-O23 -161°; O2 on C3 axial; C7 on C6 axial; C8 on C9 axial; C10 on C9 axial; hydrogen bond O11-H···O23 1.93 Å, 0.0
2: C1-O2-C3-C4 -150°; C8-C9-C10-O11 161°; C9-C10-O11-H39 30°; C9-C10-C12-C13 74°; C20-C21-C22-O23 -175°; O2 on C3 axial; C7 on C6 axial; C8 on C9 axial; C10 on C9 axial; hydrogen bond O11-H···O2 1.80 Å, 0.3
3: C1-O2-C3-C4 -70°; C8-C9-C10-O11 -36°; C9-C10-O11-H39 -55°; C9-C10-C12-C13 176°; C20-C21-C22-O23 -97°; O2 on C3 axial; C7 on C6 axial; C8 on C9 axial; C10 on C9 axial, 0.5
4: C1-O2-C3-C4 -68°; C8-C9-C10-O11 -49°; C9-C10-O11-H39 99°; C9-C10-C12-C13 179°; C20-C21-C22-O23 130°; hydrogen bond O11-H···O23 1.83 Å, 1.8
5: C1-O2-C3-C4 -157°; C8-C9-C10-O11 -49°; C9-C10-O11-H39 100°; C9-C10-C12-C13 179°; C20-C21-C22-O23 129°; hydrogen bond O11-H···O23 1.83 Å, 3.9

CO[C@@H]1CC[C@H]2CC[C@@]2([C@H](O)[C@@H]2c3ccncc3CC[C@H]2C=O)C1

1: C1-O2-C3-C4 -66°; C8-C9-C10-O11 111°; C9-C10-O11-H39 69°; C9-C10-C12-C13 -158°; C20-C21-C22-O23 -14°; O2 on C3 axial; C7 on C6 axial; C8 on C9 axial; C10 on C9 axial; hydrogen bond O11-H···O2 1.96 Å, 0.0
2: C1-O2-C3-C4 -168°; C8-C9-C10-O11 -164°; C9-C10-O11-H39 153°; C9-C10-C12-C13 -142°; C20-C21-C22-O23 135°, 11.2
3: C1-O2-C3-C4 -68°; C8-C9-C10-O11 -165°; C9-C10-O11-H39 157°; C9-C10-C12-C13 -147°; C20-C21-C22-O23 132°, 15.4
4: C1-O2-C3-C4 -159°; C8-C9-C10-O11 -59°; C9-C10-O11-H39 169°; C9-C10-C12-C13 -178°; C20-C21-C22-O23 -12°, 16.0
5: C1-O2-C3-C4 -157°; C8-C9-C10-O11 -155°; C9-C10-O11-H39 -56°; C9-C10-C12-C13 -64°; C20-C21-C22-O23 -11°, 17.1

CO[C@@H]1CC[C@@H]2CCC[C@@H]2C1

1: C1-O2-C3-C4 -73°; O2 on C3 equatorial; C7 on C6 axial; C9 on C10 equatorial, 0.0
2: C1-O2-C3-C4 -169°; O2 on C3 axial; C7 on C6 equatorial; C9 on C10 axial, 2.9
3: C1-O2-C3-C4 65°; O2 on C3 equatorial; C7 on C6 axial; C9 on C10 equatorial, 8.4
4: C1-O2-C3-C4 -173°, 11.4
5: C1-O2-C3-C4 -70°, 12.1

CO[C@@H]1CC[C@@H]2CCC[C@H]2C1

1: C1-O2-C3-C4 -69°; O2 on C3 axial; C7 on C6 equatorial; C9 on C10 equatorial, 0.0
2: C1-O2-C3-C4 -163°; O2 on C3 axial; C7 on C6 equatorial; C9 on C10 equatorial, 0.2
3: C1-O2-C3-C4 -171°, 23.8
4: C1-O2-C3-C4 -78°, 24.1
5: C1-O2-C3-C4 73°; O2 on C3 axial; C7 on C6 equatorial; C9 on C10 equatorial, 25.0